A relaxed molecule: computed positions (nm); atoms in the order of the SMILES, hydrogens last

atom x y z
C1 0.0620 -0.2669 0.3179
S2 -0.0007 -0.0994 0.2935
C3 0.0134 -0.0896 0.1173
N4 0.1426 -0.0593 0.0558
C5 0.0355 0.0452 0.0590
Si6 -0.0312 0.0947 -0.1087
C7 0.0987 0.1977 -0.1939
C8 -0.1874 0.1938 -0.0837
C9 -0.0660 -0.0602 -0.2065
H10 0.0586 -0.2869 0.4247
H11 0.1646 -0.2753 0.2831
H12 -0.0008 -0.3392 0.2664
H13 -0.0456 -0.1624 0.0629
H14 0.2089 -0.0398 0.1303
H15 0.0492 0.1227 0.1340
H16 0.1906 0.1403 -0.2066
H17 0.1226 0.2871 -0.1362
H18 0.0650 0.2299 -0.2926
H19 -0.2638 0.1347 -0.0331
H20 -0.1685 0.2826 -0.0229
H21 -0.2286 0.2272 -0.1790
H22 -0.0898 -0.0357 -0.3101
H23 0.0213 -0.1256 -0.2063
H24 -0.1504 -0.1157 -0.1653

Bonds of each atom but hydrogen, with their lengths:
C1: S2 0.1805, H10 0.1087, H11 0.1087, H12 0.1087
S2: C1 0.1805, C3 0.1770
C3: S2 0.1770, N4 0.1463, C5 0.1485, H13 0.1084
N4: C3 0.1463, C5 0.1497, H14 0.1016
C5: C3 0.1485, N4 0.1497, Si6 0.1871, H15 0.1087
Si6: C5 0.1871, C7 0.1864, C8 0.1867, C9 0.1865
C7: Si6 0.1864, H16 0.1091, H17 0.1091, H18 0.1092
C8: Si6 0.1867, H19 0.1090, H20 0.1093, H21 0.1091
C9: Si6 0.1865, H22 0.1091, H23 0.1091, H24 0.1091

SMILES: CS[C@@H]1N[C@H]1[Si](C)(C)C